**Tautomers (calculated, isolated molecules, 298.15 K, machine-learned potential, ±0.018 eV)**

tautomer A	tautomer B	ΔH (A to B) (eV)	ΔG (A to B) (eV)
CC(=O)OC=CP	C=C(O)OC=CP	1.113	1.139
O=C1OCCC1F	OC1=C(F)CCO1	1.208	1.189
NC(N)C(=O)NCCO	NC(N)C(O)=NCCO	0.509	0.504
NC(N)C(=O)NCCO	NC(N)=C(O)NCCO	0.985	0.998
NC(N)C(=O)NCCO	N=C(N)C(O)NCCO	0.599	0.578
C#CCC=CNCC=C	C#CCCC=NCC=C	0.010	0.010
O=CCOCCl	OC=COCCl	0.242	0.241
NCC(=O)OCC(N)=O	N=CC(O)OCC(N)=O	0.889	0.954
NCC(=O)OCC(N)=O	NC=C(O)OC=C(N)O	2.124	2.156
NCC(=O)OCC(N)=O	N=CC(O)OC=C(N)O	1.945	1.984
NCC(=O)OCC(N)=O	N=C(O)COC(=O)CN	0.509	0.528